**Calculated bonds broken and formed (isolated molecules, 298.15 K, bond dissociation enthalpies in kcal/mol, machine-learned potential, ±0.6 kcal/mol)**

Fc1cc(-c2ccccc2)[nH]n1 + hydrogen sulfide (S) → Fc1cc(S)[nH]n1 + benzene (c1ccccc1): ΔH 10.0 kcal/mol
  broken: C-C in Fc1cc(-c2ccccc2)[nH]n1 125.8, S-H in hydrogen sulfide (S) 90.9
  formed: C-S in Fc1cc(S)[nH]n1 94.1, C-H in benzene (c1ccccc1) 112.6

FC(F)(F)c1ccc(Cl)cn1 + hydrogen peroxide (OO) → Oc1ccc(Cl)cn1 + OC(F)(F)F: ΔH -75.2 kcal/mol
  broken: C-C in FC(F)(F)c1ccc(Cl)cn1 104.5, O-O in hydrogen peroxide (OO) 50.1
  formed: C-O in Oc1ccc(Cl)cn1 115.2, C-O in OC(F)(F)F 114.6

CN(CO)C(=O)CCCl + hydrogen sulfide (S) → CN(CO)C(=O)CS + chloromethane (CCl): ΔH 6.3 kcal/mol
  broken: C-C in CN(CO)C(=O)CCCl 85.4, S-H in hydrogen sulfide (S) 90.9
  formed: C-S in CN(CO)C(=O)CS 70.9, C-H in chloromethane (CCl) 99.1